Computed bond lengths and angles of CN(C)[C@@H]1C=C([C@@H]2CO2)C1 (gas phase, atoms numbered as in the SMILES, hydrogens last):

{"bond": "C1-N2", "length_angstrom": 1.452}
{"bond": "N2-C3", "length_angstrom": 1.452}
{"bond": "N2-C4", "length_angstrom": 1.449}
{"bond": "C4-C5", "length_angstrom": 1.514}
{"bond": "C5=C6", "length_angstrom": 1.341}
{"bond": "C6-C7", "length_angstrom": 1.464}
{"bond": "C7-C8", "length_angstrom": 1.466}
{"bond": "C8-O9", "length_angstrom": 1.425}
{"bond": "C6-C10", "length_angstrom": 1.514}
{"bond": "C10-C4", "length_angstrom": 1.562}
{"bond": "O9-C7", "length_angstrom": 1.438}
{"bond": "C1-H11", "length_angstrom": 1.102}
{"bond": "C1-H12", "length_angstrom": 1.088}
{"bond": "C1-H13", "length_angstrom": 1.089}
{"bond": "C3-H14", "length_angstrom": 1.089}
{"bond": "C3-H15", "length_angstrom": 1.089}
{"bond": "C3-H16", "length_angstrom": 1.102}
{"bond": "C4-H17", "length_angstrom": 1.104}
{"bond": "C5-H18", "length_angstrom": 1.081}
{"bond": "C7-H19", "length_angstrom": 1.084}
{"bond": "C8-H20", "length_angstrom": 1.083}
{"bond": "C8-H21", "length_angstrom": 1.082}
{"bond": "C10-H22", "length_angstrom": 1.089}
{"bond": "C10-H23", "length_angstrom": 1.090}

{"angle": "C1-N2-C3", "value_degrees": 110.0}
{"angle": "C1-N2-C4", "value_degrees": 110.5}
{"angle": "C3-N2-C4", "value_degrees": 109.8}
{"angle": "N2-C4-C5", "value_degrees": 116.7}
{"angle": "N2-C4-C10", "value_degrees": 114.7}
{"angle": "C5-C4-C10", "value_degrees": 86.2}
{"angle": "C4-C5-C6", "value_degrees": 93.6}
{"angle": "C5-C6-C7", "value_degrees": 134.1}
{"angle": "C5-C6-C10", "value_degrees": 94.7}
{"angle": "C7-C6-C10", "value_degrees": 131.2}
{"angle": "C6-C7-C8", "value_degrees": 120.6}
{"angle": "C6-C7-O9", "value_degrees": 115.8}
{"angle": "C8-C7-O9", "value_degrees": 58.8}
{"angle": "C7-C8-O9", "value_degrees": 59.6}